**Computed geometry (isolated molecules, Å, at the energy minimum)**

CP(C)[C@]1(Br)N[C@H](N)CO1, C5H12BrN2OP

22
CP(C)[C@]1(Br)N[C@H](N)CO1 C5H12BrN2OP
C 0.22 0.63 0.13
H -1.28 1.66 -0.74
N -0.83 0.76 -0.78
H 1.84 -0.52 2.20
C 0.80 -0.59 -1.69
P -0.29 0.65 1.92
H 1.94 1.19 2.69
H 1.74 -0.41 -2.19
H -1.79 -0.87 -2.56
N -1.22 -0.17 -3.03
C -1.01 -1.05 1.95
H -0.31 -1.79 1.58
H 0.17 1.28 -2.58
H 1.13 0.02 3.74
Br 1.47 2.36 -0.02
H -1.84 0.53 -3.41
C -0.29 0.41 -2.10
H -1.92 -1.06 1.34
H -1.28 -1.28 2.98
H 0.47 -1.62 -1.87
C 1.32 0.29 2.70
O 0.97 -0.43 -0.27

Rotational constants (GHz): 0.923, 0.766, 0.498

C=C[C@H](N/C=C/F)c1ccc(C)cc1, C12H14FN

28
C=C[C@H](N/C=C/F)c1ccc(C)cc1 C12H14FN
H 0.06 -1.16 -1.92
H -1.95 -0.20 -1.06
C -1.28 1.65 1.72
C -1.92 2.63 2.66
H 2.43 -1.98 -1.27
C 0.24 -2.64 -0.41
H 0.59 -2.84 0.60
H -1.19 3.30 3.09
H 1.66 -0.00 1.21
C -1.39 0.20 -0.22
H -2.42 2.11 3.48
C -0.42 -3.57 -1.10
H -0.62 -4.54 -0.68
C -1.98 1.12 0.64
C 1.78 1.01 -2.22
H 3.53 -0.09 -2.02
H -3.00 1.44 0.46
N 1.98 -1.11 -1.04
C 0.04 1.22 1.91
H 0.73 1.22 -2.05
C 2.47 -0.05 -1.80
F 2.42 1.99 -2.89
C 0.53 -1.26 -0.93
H -2.68 3.22 2.14
C -0.08 -0.22 -0.01
C 0.63 0.30 1.06
H -0.78 -3.37 -2.10
H 0.61 1.63 2.74

Rotational constants (GHz): 0.791, 0.484, 0.348

COC(=O)c1cccc(C(=O)NCOC(C)=O)c1, C12H13NO5

31
COC(=O)c1cccc(C(=O)NCOC(C)=O)c1 C12H13NO5
H 1.08 -3.39 -1.10
C 1.55 -2.84 -0.29
H 0.40 -1.16 -0.69
H -1.95 3.30 2.27
H 1.71 -3.45 0.58
H 4.93 -2.31 -2.28
O -3.52 3.06 0.35
C 0.34 0.83 2.65
H 4.30 -0.93 -3.23
C -1.75 1.61 0.99
C 0.00 0.05 1.55
O 1.91 -1.51 -2.51
C 4.31 -1.42 -2.26
C -0.35 2.01 2.91
O 2.87 -2.45 -0.72
C -1.05 0.44 0.72
H 4.72 -0.75 -1.50
O 1.44 -1.72 2.22
H -1.36 -0.17 -0.11
O -3.13 1.22 -0.87
C -2.88 2.06 0.15
C 0.80 -1.20 1.33
H -0.08 2.62 3.77
C 2.91 -1.78 -1.88
H 1.15 0.50 3.29
C -4.22 1.61 -1.71
N 0.74 -1.72 0.06
H -4.03 2.59 -2.14
H -4.28 0.85 -2.48
C -1.40 2.40 2.09
H -5.14 1.65 -1.13

Rotational constants (GHz): 0.618, 0.211, 0.175